## Conformers of O=C(O)[C@H]1CC[C@H](O)CC1 (computed, isolated molecules, atoms numbered as in the SMILES, hydrogens last, ±0.4 kJ/mol)

conformer: shape | ΔE (kJ/mol)
1: O1-C2-O3-H11 1°; O1-C2-C4-C5 -108°; C6-C7-O8-H18 180°; C2 on C4 equatorial; O8 on C7 equatorial | 0.00
2: O1-C2-O3-H11 -1°; O1-C2-C4-C5 -15°; C6-C7-O8-H18 -61°; C2 on C4 equatorial; O8 on C7 equatorial | 1.53
3: O1-C2-O3-H11 1°; O1-C2-C4-C5 7°; C6-C7-O8-H18 58°; C2 on C4 axial; O8 on C7 axial | 1.77
4: O1-C2-O3-H11 0°; O1-C2-C4-C5 117°; C6-C7-O8-H18 59°; C2 on C4 equatorial; O8 on C7 equatorial | 2.98
5: O1-C2-O3-H11 179°; O1-C2-C4-C5 -20°; C6-C7-O8-H18 58°; C2 on C4 equatorial; O8 on C7 equatorial | 20.87